Computed isomers (gas phase, 298.15 K)

**C11H18FN3O5S (±1.3 kJ/mol)**

isomer: ΔH relative to the lowest isomer listed (kJ/mol)
CN[C@H]1C[C@]2(F)CC[C@]2(CC(N)=O)[C@]1([N+](=O)[O-])S(C)(=O)=O: 0
CN[C@H]1C[C@]2(F)CC[C@]2(CC(N)=O)[C@@]1([N+](=O)[O-])S(C)(=O)=O: 3
CN[C@H]1C[C@]2(F)CC[C@@]2(CC(N)=O)[C@]1([N+](=O)[O-])S(C)(=O)=O: 115
CN[C@H]1C[C@@]2(F)CC[C@]2(CC(N)=O)[C@@]1([N+](=O)[O-])S(C)(=O)=O: 117

**C10H12O4 (±3 kJ/mol)**

CO[C@](O)(CC=O)Oc1ccccc1: 0
CC(=O)[C@H](O)CC(=O)Cc1ccco1: 10

**C7H7N5O3 (±1 kJ/mol)**

O/N=C\c1c[nH]nc1OCc1nnco1: 0
O/N=C/c1c[nH]nc1OCc1nnco1: 7

**C6H9NO3 (±0.8 kJ/mol)**

CC(=O)NCC(=O)/C=C\O: 0
CC(=O)NCC(=O)/C=C/O: 31

**C5H12N2O5S3 (±1 kJ/mol)**

CN[C@]1(S(C)(=O)=O)SCO[C@H]1S(N)(=O)=O: 0
CN[C@]1(S(C)(=O)=O)SCO[C@@H]1S(N)(=O)=O: 5

**C15H27NO3S (±1.3 kJ/mol)**

O=S(=O)([C@H]1CCNC1)[C@H]1CC[C@@H]2CCCOCC[C@H]2C1: 0
O=S(=O)([C@H]1CCNC1)[C@@H]1CC[C@H]2CCCOCC[C@H]2C1: 10
O=S(=O)([C@H]1CCNC1)[C@H]1CC[C@@H]2CCCOCC[C@@H]2C1: 11
O=S(=O)([C@H]1CCNC1)[C@H]1CC[C@H]2CCCOCC[C@H]2C1: 14

**C9H17NO3Si (±3 kJ/mol)**

C[Si](C)(C)[C@H]1C(=O)NC(=O)[C@@H]1CCO: 0
CC(=O)N/C(O)=C\C(=O)C[Si](C)(C)C: 19
CC(=O)NC(=O)CCC(=O)[Si](C)(C)C: 55

**C16H29N3O2S (±1.3 kJ/mol)**

CCO[C@H]1CCCN[C@H]1SC[C@@H]1C[C@](C#N)(OCC)CCN1: 0
CCO[C@H]1CCCN[C@@H]1SC[C@H]1C[C@@](C#N)(OCC)CCN1: 11
CCO[C@H]1CCCN[C@H]1SC[C@H]1C[C@](C#N)(OCC)CCN1: 12
CCO[C@H]1CCCN[C@H]1SC[C@@H]1C[C@@](C#N)(OCC)CCN1: 18